## Conformers (calculated, gas phase, atoms numbered as in the SMILES, hydrogens last, machine-learned potential, ±0.1 kcal/mol)

### CS[C@H]1NCC[C@@]2(S)N[C@@H]12

conformer: shape | relative energy (kcal/mol)
1: C1-S2-C3-N4 67°; C6-C7-S8-H20 59° | 0.00
2: C1-S2-C3-N4 67°; C6-C7-S8-H20 -72° | 1.36
3: C1-S2-C3-N4 -60°; C6-C7-S8-H20 62° | 1.64
4: C1-S2-C3-N4 -179°; C6-C7-S8-H20 -56° | 1.97
5: C1-S2-C3-N4 -60°; C6-C7-S8-H20 -72° | 3.01

### FC(F)(F)C[P@H][C@H]1CO1

1: F1-C2-C5-P6 57°; C2-C5-P6-C7 -88°; C5-P6-C7-C8 -123° | 0.00
2: F1-C2-C5-P6 61°; C2-C5-P6-C7 172°; C5-P6-C7-C8 -127° | 0.54
3: F1-C2-C5-P6 177°; C2-C5-P6-C7 57°; C5-P6-C7-C8 90° | 1.13
4: F1-C2-C5-P6 -62°; C2-C5-P6-C7 -86°; C5-P6-C7-C8 114° | 1.20
5: F1-C2-C5-P6 53°; C2-C5-P6-C7 49°; C5-P6-C7-C8 -147° | 1.65

### C=CC[C@H](F)CC(=C)C

1: C1-C2-C3-C4 124°; C2-C3-C4-F5 61°; C3-C4-C6-C7 -65°; C4-C6-C7-C8 116° | 0.00
2: C1-C2-C3-C4 -121°; C2-C3-C4-F5 -62°; C3-C4-C6-C7 -66°; C4-C6-C7-C8 118° | 0.09
3: C1-C2-C3-C4 -120°; C2-C3-C4-F5 -62°; C3-C4-C6-C7 50°; C4-C6-C7-C8 -113° | 0.41
4: C1-C2-C3-C4 -118°; C2-C3-C4-F5 -167°; C3-C4-C6-C7 -170°; C4-C6-C7-C8 109° | 0.47
5: C1-C2-C3-C4 -121°; C2-C3-C4-F5 -58°; C3-C4-C6-C7 -171°; C4-C6-C7-C8 110° | 0.59